Calculated bond strengths (isolated molecules, 298.15 K, from a machine-learned potential, ±0.5 kcal/mol)

O=C=CC=CC1CC1:

bond: radicals formed, bond dissociation enthalpy (kcal/mol)
C-H: O=C=CC=C[C]1CC1 + [H], 91.1
C-H: O=C=[C]C=CC1CC1 + [H], 93.6
C-H: O=C=C[C]=CC1CC1 + [H], 106.2
C-C: [CH]=C=O + [CH]=CC1CC1, 106.4
C-H: O=C=CC=[C]C1CC1 + [H], 107.6
C-H: O=C=CC=CC1[CH]C1 + [H], 108.7
C-C: [CH]=CC=C=O + [CH]1CC1, 111.0

O=C=CC=CC=O:

C-H: O=[C]C=CC=C=O + [H], 90.0
C-H: O=C=[C]C=CC=O + [H], 99.6
C-C: [CH]=CC=C=O + [CH]=O, 100.3
C-H: O=C=C[C]=CC=O + [H], 108.0
C-C: [CH]=C=O + [CH]=CC=O, 110.3
C-H: O=C=CC=[C]C=O + [H], 113.6

O=C=CC=CCc1ccccc1:

C-H: O=C=CC=C[CH]c1ccccc1 + [H], 78.5
C-C: [CH2]C=CC=C=O + [c]1ccccc1, 84.4
C-C: [CH]=CC=C=O + [CH2]c1ccccc1, 90.0
C-H: O=C=[C]C=CCc1ccccc1 + [H], 94.5
C-H: O=C=C[C]=CCc1ccccc1 + [H], 105.9
C-C: [CH]=C=O + [CH]=CCc1ccccc1, 107.6
C-H: O=C=CC=[C]Cc1ccccc1 + [H], 109.2
C-H: O=C=CC=CCc1c[c]ccc1 + [H], 112.5
C-H: O=C=CC=CCc1[c]cccc1 + [H], 112.7
C-H: O=C=CC=CCc1cc[c]cc1 + [H], 112.9